**Calculated bond strengths (gas phase, 298.15 K, ±0.6 kcal/mol)**

COC1CCC(Cc2nncs2)C(NC(C)=O)N1

bond	radicals formed	bond dissociation enthalpy (kcal/mol)
C-H	COC1CCC(Cc2nn[c]s2)C(NC(C)=O)N1 + [H]	113.6
N-H	COC1CCC(Cc2nncs2)C([N]C(C)=O)N1 + [H]	108.0
C-C	[CH2]C1CCC(OC)NC1NC(C)=O + [c]1nncs1	106.3
C-H	COC1[CH]CC(Cc2nncs2)C(NC(C)=O)N1 + [H]	100.2
C-H	COC1C[CH]C(Cc2nncs2)C(NC(C)=O)N1 + [H]	100.1
C-N	COC1CCC(Cc2nncs2)C([NH])N1 + C[C]=O	98.7
C-H	[CH2]C(=O)NC1NC(OC)CCC1Cc1nncs1 + [H]	98.2
C-H	COC1CC[C](Cc2nncs2)C(NC(C)=O)N1 + [H]	97.9
C-H	CO[C]1CCC(Cc2nncs2)C(NC(C)=O)N1 + [H]	95.8
C-H	[CH2]OC1CCC(Cc2nncs2)C(NC(C)=O)N1 + [H]	95.7
N-H	COC1CCC(Cc2nncs2)C(NC(C)=O)[N]1 + [H]	95.0
C-N	COC1CCC(Cc2nncs2)[CH]N1 + CC([NH])=O	93.8
C-C	COC1CCC(Cc2nncs2)C(N[C]=O)N1 + [CH3]	89.7
C-H	COC1CCC(Cc2nncs2)[C](NC(C)=O)N1 + [H]	89.5
C-H	COC1CCC([CH]c2nncs2)C(NC(C)=O)N1 + [H]	88.9
C-O	C[O] + CC(=O)NC1N[CH]CCC1Cc1nncs1	84.0
C-O	[CH3] + CC(=O)NC1NC([O])CCC1Cc1nncs1	82.0
C-C	COC1CC[CH]C(NC(C)=O)N1 + [CH2]c1nncs1	80.0

CSCNC(=O)C(N)CN

bond	radicals formed	bond dissociation enthalpy (kcal/mol)
N-H	CSC[N]C(=O)C(N)CN + [H]	110.6
N-H	CSCNC(=O)C([NH])CN + [H]	100.6
N-H	CSCNC(=O)C(N)C[NH] + [H]	100.1
C-N	CSC[NH] + NCC(N)[C]=O	98.8
C-H	CSCNC(=O)C(N)[CH]N + [H]	94.7
C-H	[CH2]SCNC(=O)C(N)CN + [H]	94.2
C-H	CS[CH]NC(=O)C(N)CN + [H]	92.9
C-N	[CH2]SC + [NH]C(=O)C(N)CN	92.1
C-N	[CH2]C(N)C(=O)NCSC + [NH2]	88.1
C-N	CSCNC(=O)[CH]CN + [NH2]	84.1
C-C	CSCN[C]=O + N[CH]CN	83.0
C-H	CSCNC(=O)[C](N)CN + [H]	83.0
C-S	[CH3] + NCC(N)C(=O)NC[S]	74.2
C-C	CSCNC(=O)[CH]N + [CH2]N	68.1
C-S	C[S] + [CH2]NC(=O)C(N)CN	65.8